# Computed proton affinities of CC(=O)c1cscc1-c1ccccc1 (isolated molecules, 298.15 K, from a machine-learned potential, ±2 kJ/mol)

| ion formed | atom | proton affinity (kJ/mol) |
| --- | --- | --- |
| CC(=[OH+])c1cscc1-c1ccccc1 | O | 902 |